**Reaction energies (computed, isolated molecules, 298.15 K, from a machine-learned potential, ±0.7 kcal/mol)**

reaction: ΔH (kcal/mol)
c1cc2c(s1)CCNC2 + O[N+](=O)[O-] (nitric acid) = O=[N+]([O-])c1cc2c(s1)CCNC2 + O (water): -27.5